# Enthalpies of homolysis (calculated, gas phase, 298.15 K, some bonds left out, machine-learned potential, ±0.6 kcal/mol)

## CC(C)CC(C)(C)C(F)(F)F

bond: radicals formed | enthalpy of homolysis (kcal/mol)
C-C: [CH2]C(C)C + C[C](C)C(F)(F)F | 85.2
C-C: C[CH]C (isopropyl radical) + [CH2]C(C)(C)C(F)(F)F | 85.4
C-C: C[C](CC(C)C)C(F)(F)F + [CH3] (methyl radical) | 85.6
C-C: [CH3] (methyl radical) + C[CH]CC(C)(C)C(F)(F)F | 85.7
C-H: C[C](C)CC(C)(C)C(F)(F)F + [H] (hydrogen atom) | 94.5
C-C: C[C](C)CC(C)C + F[C](F)F | 95.8
C-H: CC(C)[CH]C(C)(C)C(F)(F)F + [H] (hydrogen atom) | 97.7
C-H: [CH2]C(C)CC(C)(C)C(F)(F)F + [H] (hydrogen atom) | 101.4
C-H: [CH2]C(C)(CC(C)C)C(F)(F)F + [H] (hydrogen atom) | 102.5
C-F: CC(C)CC(C)(C)[C](F)F + [F] (fluorine atom) | 126.3

## CC(=O)OC1CCC=C1C1CC1

C-O: CC([O])=O + [CH]1CCC=C1C1CC1 | 76.1
C-H: CC(=O)OC1C[CH]C=C1C1CC1 + [H] (hydrogen atom) | 84.7
C-H: CC(=O)O[C]1CCC=C1C1CC1 + [H] (hydrogen atom) | 87.7
C-C: [CH3] (methyl radical) + O=[C]OC1CCC=C1C1CC1 | 93.5
C-H: CC(=O)OC1CCC=C1[C]1CC1 + [H] (hydrogen atom) | 96.2
C-H: CC(=O)OC1[CH]CC=C1C1CC1 + [H] (hydrogen atom) | 97.9
C-H: [CH2]C(=O)OC1CCC=C1C1CC1 + [H] (hydrogen atom) | 98.8
C-O: C[C]=O (acetyl radical) + [O]C1CCC=C1C1CC1 | 100.5
C-H: CC(=O)OC1CCC=C1C1[CH]C1 + [H] (hydrogen atom) | 109.0
C-H: CC(=O)OC1CC[C]=C1C1CC1 + [H] (hydrogen atom) | 113.9
C-C: CC(=O)OC1[C]=CCC1 + [CH]1CC1 | 116.4

## COc1c[nH]c2cc(C#N)ccc12

C-O: [CH3] (methyl radical) + N#Cc1ccc2c([O])c[nH]c2c1 | 55.9
N-H: COC1=C[N]c2cc(C#N)ccc21 + [H] (hydrogen atom) | 85.2
C-H: [CH2]Oc1c[nH]c2cc(C#N)ccc12 + [H] (hydrogen atom) | 98.0
C-O: C[O] (methoxy radical) + N#Cc1ccc2[c]c[nH]c2c1 | 105.1
C-H: COc1c[nH]c2cc(C#N)c[c]c12 + [H] (hydrogen atom) | 114.6
C-H: COc1c[nH]c2cc(C#N)[c]cc12 + [H] (hydrogen atom) | 115.0
C-H: COc1c[nH]c2[c]c(C#N)ccc12 + [H] (hydrogen atom) | 115.4
C-H: COc1[c][nH]c2cc(C#N)ccc12 + [H] (hydrogen atom) | 115.9
C-C: COc1c[nH]c2c[c]ccc12 + [C]#N | 135.3

## CC(=O)c1cscc1CN

C-N: [CH2]c1cscc1C(C)=O + [NH2] (amino radical) | 75.5
C-H: CC(=O)c1cscc1[CH]N + [H] (hydrogen atom) | 81.5
C-C: [CH3] (methyl radical) + NCc1cscc1[C]=O | 85.1
C-H: [CH2]C(=O)c1cscc1CN + [H] (hydrogen atom) | 96.8
C-C: CC(=O)c1[c]csc1 + [CH2]N | 99.2
N-H: CC(=O)c1cscc1C[NH] + [H] (hydrogen atom) | 99.8
C-C: C[C]=O (acetyl radical) + NCc1[c]csc1 | 102.0
C-H: CC(=O)c1[c]scc1CN + [H] (hydrogen atom) | 116.8
C-H: CC(=O)c1cs[c]c1CN + [H] (hydrogen atom) | 117.9

## CCOC1(C(=O)Nc2cc3ncsc3nn2)CCCCCNC1C

C-O: CC[O] + CC1NCCCCC[C]1C(=O)Nc1cc2ncsc2nn1 | 75.5
C-C: CCOC1(C(=O)Nc2cc3ncsc3nn2)[CH]NCCCCC1 + [CH3] (methyl radical) | 78.8
C-C: CCO[C]1CCCCCNC1C + O=[C]Nc1cc2ncsc2nn1 | 83.0
C-H: CCOC1(C(=O)Nc2cc3ncsc3nn2)CCCCCN[C]1C + [H] (hydrogen atom) | 89.0
C-N: CCOC1([C]=O)CCCCCNC1C + [NH]c1cc2ncsc2nn1 | 89.6
C-C: [CH3] (methyl radical) + [CH2]OC1(C(=O)Nc2cc3ncsc3nn2)CCCCCNC1C | 89.8
C-H: CCOC1(C(=O)Nc2cc3ncsc3nn2)CCCC[CH]NC1C + [H] (hydrogen atom) | 91.9
C-H: CCOC1(C(=O)Nc2cc3ncsc3nn2)CC[CH]CCNC1C + [H] (hydrogen atom) | 93.2
C-H: CCOC1(C(=O)Nc2cc3ncsc3nn2)C[CH]CCCNC1C + [H] (hydrogen atom) | 94.1
N-H: CCOC1(C(=O)Nc2cc3ncsc3nn2)CCCCC[N]C1C + [H] (hydrogen atom) | 94.7
C-H: CCOC1(C(=O)Nc2cc3ncsc3nn2)[CH]CCCCNC1C + [H] (hydrogen atom) | 95.5
C-H: C[CH]OC1(C(=O)Nc2cc3ncsc3nn2)CCCCCNC1C + [H] (hydrogen atom) | 95.5
C-H: CCOC1(C(=O)Nc2cc3ncsc3nn2)CCC[CH]CNC1C + [H] (hydrogen atom) | 97.2
C-H: [CH2]C1NCCCCCC1(OCC)C(=O)Nc1cc2ncsc2nn1 + [H] (hydrogen atom) | 102.1
C-H: [CH2]COC1(C(=O)Nc2cc3ncsc3nn2)CCCCCNC1C + [H] (hydrogen atom) | 102.8
N-H: CCOC1(C(=O)[N]c2cc3ncsc3nn2)CCCCCNC1C + [H] (hydrogen atom) | 109.1
C-H: CCOC1(C(=O)Nc2cc3n[c]sc3nn2)CCCCCNC1C + [H] (hydrogen atom) | 109.8
C-H: CCOC1(C(=O)Nc2[c]c3ncsc3nn2)CCCCCNC1C + [H] (hydrogen atom) | 112.6
C-N: CCOC1(C([NH])=O)CCCCCNC1C + [c]1cc2ncsc2nn1 | 115.6

## CP(C)C1CCCC(C=CN2CCCCC2)C1

C-P: C[P]C + [CH]1CCCC(C=CN2CCCCC2)C1 | 68.9
C-P: [CH3] (methyl radical) + C[P]C1CCCC(C=CN2CCCCC2)C1 | 73.3
C-H: CP(C)C1CCC[C](C=CN2CCCCC2)C1 + [H] (hydrogen atom) | 81.4
C-H: CP(C)[C]1CCCC(C=CN2CCCCC2)C1 + [H] (hydrogen atom) | 91.5
C-H: CP(C)C1CCCC(C=CN2[CH]CCCC2)C1 + [H] (hydrogen atom) | 92.8
C-N: [CH]=CC1CCCC(P(C)C)C1 + C1CC[N]CC1 | 94.0
C-H: [CH2]P(C)C1CCCC(C=CN2CCCCC2)C1 + [H] (hydrogen atom) | 94.6
C-H: CP(C)C1C[CH]CC(C=CN2CCCCC2)C1 + [H] (hydrogen atom) | 96.2
C-H: CP(C)C1[CH]CCC(C=CN2CCCCC2)C1 + [H] (hydrogen atom) | 96.8
C-H: CP(C)C1[CH]C(C=CN2CCCCC2)CCC1 + [H] (hydrogen atom) | 97.1
C-C: CP(C)C1C[CH]CCC1 + [CH]=CN1CCCCC1 | 98.3
C-H: CP(C)C1CC[CH]C(C=CN2CCCCC2)C1 + [H] (hydrogen atom) | 98.9
C-H: CP(C)C1CCCC(C=CN2CC[CH]CC2)C1 + [H] (hydrogen atom) | 99.1
C-H: CP(C)C1CCCC(C=CN2C[CH]CCC2)C1 + [H] (hydrogen atom) | 99.9
C-H: CP(C)C1CCCC(C=[C]N2CCCCC2)C1 + [H] (hydrogen atom) | 105.0
C-H: CP(C)C1CCCC([C]=CN2CCCCC2)C1 + [H] (hydrogen atom) | 108.0